## Reaction enthalpies from bond strengths (calculated, gas phase, 298.15 K, bond dissociation enthalpies in kJ/mol, ±2 kJ/mol)

CC(C)CN(C)N=O + ClCl (chlorine) → CC(C)Cl + CN(CCl)N=O: ΔH -93.6 kJ/mol
  broken: C-C in CC(C)CN(C)N=O 327.7, Cl-Cl in ClCl (chlorine) 242.0
  formed: C-Cl in CC(C)Cl 356.8, C-Cl in CN(CCl)N=O 306.5